A relaxed molecule: calculated positions (Å); atoms in the order of the SMILES, hydrogens last

CC(C)(C)[C@@H]1C(=O)OC[C@@H]1C=O

Positions:
C1 -0.300 1.878 -0.205
C2 -0.124 0.545 -0.933
C3 1.272 0.481 -1.554
C4 -1.164 0.449 -2.052
C5 -0.298 -0.671 -0.005
C6 -1.567 -0.710 0.838
O7 -2.627 -0.200 0.634
O8 -1.341 -1.469 1.944
C9 0.001 -1.972 1.931
C10 0.788 -1.015 1.031
C11 1.255 0.154 1.861
O12 2.400 0.530 1.899
H13 0.492 2.065 0.519
H14 -0.259 2.688 -0.935
H15 -1.264 1.930 0.298
H16 1.422 -0.461 -2.085
H17 2.058 0.584 -0.804
H18 1.389 1.292 -2.274
H19 -1.028 1.276 -2.750
H20 -1.048 -0.482 -2.609
H21 -2.175 0.492 -1.654
H22 -0.372 -1.555 -0.651
H23 0.349 -1.997 2.961
H24 0.003 -2.983 1.524
H25 1.661 -1.487 0.585
H26 0.480 0.638 2.484

Bonds of each atom but hydrogen, with their lengths:
C1: C2 1.529, H13 1.089, H14 1.091, H15 1.089
C2: C1 1.529, C3 1.529, C4 1.531, C5 1.540
C3: C2 1.529, H16 1.092, H17 1.091, H18 1.091
C4: C2 1.531, H19 1.091, H20 1.091, H21 1.087
C5: C2 1.540, C6 1.524, C10 1.540, H22 1.097
C6: C5 1.524, O7 1.194, O8 1.360
O7: C6 1.194
O8: C6 1.360, C9 1.433
C9: O8 1.433, C10 1.531, H23 1.087, H24 1.090
C10: C5 1.540, C9 1.531, C11 1.508, H25 1.088
C11: C10 1.508, O12 1.206, H26 1.106
O12: C11 1.206

Double bonds: C6=O7, C11=O12